Calculated conformers (gas phase, atoms numbered as in the SMILES, hydrogens last, machine-learned potential, ±0.004 eV)

c1cc2cc(NC[C@H]3CC[C@@H]4CCC[C@@H]4C3)ccc2o1:

conformer: shape | ΔE (eV)
- 1: C4-C5-N6-C7 -25°; C5-N6-C7-C8 -62°; N6-C7-C8-C9 176°; C7 on C8 equatorial; C12 on C11 equatorial; C14 on C15 axial | 0.000
- 2: C4-C5-N6-C7 -158°; C5-N6-C7-C8 171°; N6-C7-C8-C9 65°; C7 on C8 equatorial; C12 on C11 equatorial; C14 on C15 axial | 0.047
- 3: C4-C5-N6-C7 -17°; C5-N6-C7-C8 -176°; N6-C7-C8-C9 174°; C7 on C8 axial; C12 on C11 axial; C14 on C15 equatorial | 0.066
- 4: C4-C5-N6-C7 -24°; C5-N6-C7-C8 -84°; N6-C7-C8-C9 64°; C7 on C8 equatorial; C12 on C11 equatorial; C14 on C15 axial | 0.073
- 5: C4-C5-N6-C7 -164°; C5-N6-C7-C8 176°; N6-C7-C8-C9 -63°; C7 on C8 equatorial; C12 on C11 equatorial; C14 on C15 axial | 0.079

OB(O)CO[SiH2]c1ccccc1:

- 1: H13-O1-B2-O3 -180°; O1-B2-O3-H14 0°; O1-B2-C4-O5 -1°; B2-C4-O5-Si6 -178°; C4-O5-Si6-C7 -61°; hydrogen bond O1-H···O5 2.14 Å | 0.000
- 2: H13-O1-B2-O3 -180°; O1-B2-O3-H14 0°; O1-B2-C4-O5 2°; B2-C4-O5-Si6 111°; C4-O5-Si6-C7 -65°; hydrogen bond O1-H···O5 2.23 Å | 0.056
- 3: H13-O1-B2-O3 180°; O1-B2-O3-H14 180°; O1-B2-C4-O5 179°; B2-C4-O5-Si6 -174°; C4-O5-Si6-C7 174°; hydrogen bond O3-H···O5 2.13 Å | 0.137
- 4: H13-O1-B2-O3 -180°; O1-B2-O3-H14 179°; O1-B2-C4-O5 -180°; B2-C4-O5-Si6 -177°; C4-O5-Si6-C7 173°; hydrogen bond O3-H···O5 2.13 Å | 0.138
- 5: H13-O1-B2-O3 -2°; O1-B2-O3-H14 -5°; O1-B2-C4-O5 163°; B2-C4-O5-Si6 -84°; C4-O5-Si6-C7 55° | 0.312

O=[N+]([O-])c1cccc(O)c1:

- 1: O1-N2-C4-C5 -180°; C7-C8-O9-H14 -180° | 0.000
- 2: O1-N2-C4-C5 -180°; C7-C8-O9-H14 0° | 0.019

15
O=[N+]([O-])c1cccc(O)c1 conformer 1, 0.000 eV
O 0.812 -2.332 -1.873
N 0.384 -1.204 -2.072
O 0.171 -0.724 -3.174
C 0.105 -0.365 -0.898
C -0.386 0.913 -1.090
C -0.637 1.685 0.040
C -0.401 1.184 1.312
C 0.093 -0.109 1.468
O 0.303 -0.545 2.738
C 0.352 -0.901 0.358
H -0.561 1.280 -2.088
H -1.021 2.688 -0.074
H -0.592 1.778 2.193
H 0.642 -1.443 2.716
H 0.737 -1.906 0.445

15
O=[N+]([O-])c1cccc(O)c1 conformer 2, 0.019 eV
O 0.635 -3.059 -0.700
N -0.281 -2.493 -0.124
O -1.256 -3.051 0.355
C -0.206 -1.029 0.002
C -1.232 -0.365 0.657
C -1.142 1.016 0.761
C -0.058 1.701 0.224
C 0.955 1.000 -0.426
O 2.039 1.613 -0.971
C 0.889 -0.383 -0.543
H -2.062 -0.920 1.064
H -1.923 1.567 1.264
H 0.001 2.778 0.308
H 1.974 2.560 -0.828
H 1.667 -0.936 -1.044

C=C(CO/C=C\C)P(C)C:

- 1: C1-C2-C3-O4 121°; C2-C3-O4-C5 -70°; C3-O4-C5-C6 169°; C1-C2-P8-C9 -114° | 0.000
- 2: C1-C2-C3-O4 122°; C2-C3-O4-C5 -72°; C3-O4-C5-C6 170°; C1-C2-P8-C9 154° | 0.002
- 3: C1-C2-C3-O4 -129°; C2-C3-O4-C5 -170°; C3-O4-C5-C6 -164°; C1-C2-P8-C9 4° | 0.039
- 4: C1-C2-C3-O4 -124°; C2-C3-O4-C5 -174°; C3-O4-C5-C6 168°; C1-C2-P8-C9 101° | 0.046

Cc1cccc(C(C)(C)CS)c1:

- 1: C5-C6-C7-C8 2°; C6-C7-C10-S11 60°; C7-C10-S11-H27 -62° | 0.000
- 2: C5-C6-C7-C8 7°; C6-C7-C10-S11 -179°; C7-C10-S11-H27 -76° | 0.053
- 3: C5-C6-C7-C8 -128°; C6-C7-C10-S11 179°; C7-C10-S11-H27 -77° | 0.056
- 4: C5-C6-C7-C8 -174°; C6-C7-C10-S11 -179°; C7-C10-S11-H27 77° | 0.056
- 5: C5-C6-C7-C8 -119°; C6-C7-C10-S11 -59°; C7-C10-S11-H27 -79° | 0.059

CN(C)[C@H]1SCC[C@H](/C=C/[C@]23CCCC[C@@H]2S3)C[C@@H]1/C=N/O:

- 1: C1-N2-C4-S5 69°; C7-C8-C9-C10 -119°; C9-C10-C11-C12 -28°; C18-C19-C20-N21 -5°; C20-N21-O22-H50 -179°; C10 on C11 axial; S17 on C11 equatorial; S17 on C16 equatorial | 0.000
- 2: C1-N2-C4-S5 63°; C7-C8-C9-C10 -2°; C9-C10-C11-C12 -20°; C18-C19-C20-N21 107°; C20-N21-O22-H50 -179° | 0.046
- 3: C1-N2-C4-S5 -58°; C7-C8-C9-C10 116°; C9-C10-C11-C12 -21°; C18-C19-C20-N21 2°; C20-N21-O22-H50 180° | 0.048
- 4: C1-N2-C4-S5 -60°; C7-C8-C9-C10 -115°; C9-C10-C11-C12 -28°; C18-C19-C20-N21 -20°; C20-N21-O22-H50 -179°; C10 on C11 axial; S17 on C11 equatorial; S17 on C16 equatorial | 0.055
- 5: C1-N2-C4-S5 -49°; C7-C8-C9-C10 125°; C9-C10-C11-C12 -28°; C18-C19-C20-N21 -115°; C20-N21-O22-H50 177°; C10 on C11 axial; S17 on C11 equatorial; S17 on C16 equatorial | 0.102